# Conformers (computed, gas phase, atoms numbered as in the SMILES, hydrogens last, from a machine-learned potential, ±0.1 kcal/mol)

## CC(C)(C)[C@]1(C(=O)Oc2cn[nH]c2)CCC[C@@H](C(N)=O)C1

conformer	shape	energy above the lowest (kcal/mol)
1	C1-C2-C5-C6 -72°; C2-C5-C6-O7 80°; C5-C6-O8-C9 178°; C6-O8-C9-C10 -177°; C16-C17-C18-N19 -160°; C2 on C5 equatorial; C6 on C5 axial; C18 on C17 axial	0.00
2	C1-C2-C5-C6 162°; C2-C5-C6-O7 -95°; C5-C6-O8-C9 180°; C6-O8-C9-C10 -63°; C16-C17-C18-N19 -159°; C2 on C5 equatorial; C6 on C5 axial; C18 on C17 axial	1.04
3	C1-C2-C5-C6 -170°; C2-C5-C6-O7 -85°; C5-C6-O8-C9 -176°; C6-O8-C9-C10 177°; C16-C17-C18-N19 -133°	3.58
4	C1-C2-C5-C6 -72°; C2-C5-C6-O7 -87°; C5-C6-O8-C9 173°; C6-O8-C9-C10 171°; C16-C17-C18-N19 -146°	3.85
5	C1-C2-C5-C6 76°; C2-C5-C6-O7 98°; C5-C6-O8-C9 177°; C6-O8-C9-C10 -179°; C16-C17-C18-N19 -141°	4.35

## CC(C)(C)[C@]1([C@H](Br)C(O)O)CC[C@H]1C(N)=O

conformer	shape	energy above the lowest (kcal/mol)
1	C1-C2-C5-C6 166°; C2-C5-C6-Br7 174°; C5-C6-C8-O9 -166°; C6-C8-O9-H28 -79°; C6-C8-O10-H29 -20°; hydrogen bond O10-H···O16 1.68 Å	0.00
2	C1-C2-C5-C6 -170°; C2-C5-C6-Br7 69°; C5-C6-C8-O9 -146°; C6-C8-O9-H28 -171°; C6-C8-O10-H29 49°	2.29
3	C1-C2-C5-C6 169°; C2-C5-C6-Br7 -86°; C5-C6-C8-O9 -98°; C6-C8-O9-H28 58°; C6-C8-O10-H29 179°; hydrogen bond O9-H···O16 1.72 Å	2.56
4	C1-C2-C5-C6 -169°; C2-C5-C6-Br7 69°; C5-C6-C8-O9 -149°; C6-C8-O9-H28 -57°; C6-C8-O10-H29 50°	2.93

## CC(C)(C)[C@]1(C(F)(F)F)O[C@H]2CCSC[C@@H]2S1

conformer	shape	energy above the lowest (kcal/mol)
1	C1-C2-C5-C6 -73°; C2-C5-C6-F7 174°; O10 on C11 equatorial; S17 on C16 equatorial	0.00
2	C1-C2-C5-C6 -74°; C2-C5-C6-F7 55°	5.39

## CC(C)(C)[C@]1(C(F)(F)F)O[C@@H]2CCSC[C@H]2S1

conformer	shape	energy above the lowest (kcal/mol)
1	C1-C2-C5-C6 -58°; C2-C5-C6-F7 -51°; O10 on C11 equatorial; S17 on C16 equatorial	0.00
2	C1-C2-C5-C6 -58°; C2-C5-C6-F7 -170°	5.73

## CC(C)(C)[C@]1(C(F)(F)F)O[C@@H]2CCSC[C@@H]2S1

conformer	shape	energy above the lowest (kcal/mol)
1	C1-C2-C5-C6 176°; C2-C5-C6-F7 -60°	0.00
2	C1-C2-C5-C6 165°; C2-C5-C6-F7 50°	1.26
3	C1-C2-C5-C6 49°; C2-C5-C6-F7 173°; O10 on C11 equatorial; S17 on C16 axial	1.95

## CC(C)(C)[C@]1(C(F)(F)NCN2CC[C@H]([Si](C)(C)C)NC2)CCCN1

conformer	shape	energy above the lowest (kcal/mol)
1	C1-C2-C5-C6 -168°; C2-C5-C6-F7 -157°; C5-C6-N9-C10 172°; C6-N9-C10-N11 170°; N9-C10-N11-C12 166°; C10 on N11 equatorial; Si15 on C14 equatorial	0.00
2	C1-C2-C5-C6 176°; C2-C5-C6-F7 60°; C5-C6-N9-C10 179°; C6-N9-C10-N11 126°; N9-C10-N11-C12 -64°; C10 on N11 equatorial; Si15 on C14 equatorial	1.42
3	C1-C2-C5-C6 -45°; C2-C5-C6-F7 -156°; C5-C6-N9-C10 168°; C6-N9-C10-N11 167°; N9-C10-N11-C12 -68°; C10 on N11 axial; Si15 on C14 equatorial; hydrogen bond N9-H···N24 2.14 Å	2.15
4	C1-C2-C5-C6 175°; C2-C5-C6-F7 59°; C5-C6-N9-C10 -173°; C6-N9-C10-N11 98°; N9-C10-N11-C12 67°; C10 on N11 equatorial; Si15 on C14 equatorial	3.20
5	C1-C2-C5-C6 -176°; C2-C5-C6-F7 70°; C5-C6-N9-C10 -69°; C6-N9-C10-N11 -163°; N9-C10-N11-C12 84°; C10 on N11 equatorial; Si15 on C14 equatorial	5.47